**Enthalpies of homolysis of OB(O)CC#Cc1ccccc1, computed (isolated molecules, 298.15 K, ±0.02 eV)**

| bond | radicals formed | enthalpy of homolysis (eV) |
| --- | --- | --- |
| C-H | OB(O)[CH]C#Cc1ccccc1 + [H] | 3.631 |
| C-B | O[B]O + [CH2]C#Cc1ccccc1 | 4.025 |
| C-H | OB(O)CC#Cc1c[c]ccc1 + [H] | 4.890 |
| C-H | OB(O)CC#Cc1cc[c]cc1 + [H] | 4.900 |
| C-H | OB(O)CC#Cc1[c]cccc1 + [H] | 4.926 |
| O-H | [O]B(O)CC#Cc1ccccc1 + [H] | 5.014 |
| C-C | [CH2]B(O)O + [C]#Cc1ccccc1 | 5.260 |
| C-C | [C]#CCB(O)O + [c]1ccccc1 | 6.000 |
| B-O | [OH] + O[B]CC#Cc1ccccc1 | 6.522 |